Effects of one substituent (computed, gas phase, 298.15 K, ±2 kJ/mol)

Bond dissociation enthalpy

{"substituent": "isopropyl", "molecule": "CC(C)C1NC(=O)NC1=O", "product": "CC(C)C1[N]C(=O)NC1=O + [H]", "bond_dissociation_enthalpy_kj_per_mol": 448}
{"substituent": "methylthio", "molecule": "CSC1NC(=O)NC1=O", "product": "CSC1[N]C(=O)NC1=O + [H]", "bond_dissociation_enthalpy_kj_per_mol": 450}
{"substituent": "2-oxopropyl", "molecule": "CC(=O)CC1NC(=O)NC1=O", "product": "CC(=O)CC1[N]C(=O)NC1=O + [H]", "bond_dissociation_enthalpy_kj_per_mol": 451}
{"substituent": "methoxymethyl", "molecule": "COCC1NC(=O)NC1=O", "product": "COCC1[N]C(=O)NC1=O + [H]", "bond_dissociation_enthalpy_kj_per_mol": 451}
{"substituent": "2-hydroxyethyl", "molecule": "O=C1NC(=O)C(CCO)N1", "product": "O=C1[N]C(CCO)C(=O)N1 + [H]", "bond_dissociation_enthalpy_kj_per_mol": 451}
{"substituent": "4-(trifluoromethyl)phenyl", "molecule": "O=C1NC(=O)C(c2ccc(C(F)(F)F)cc2)N1", "product": "O=C1[N]C(c2ccc(C(F)(F)F)cc2)C(=O)N1 + [H]", "bond_dissociation_enthalpy_kj_per_mol": 452}
{"substituent": "fluoromethyl", "molecule": "O=C1NC(=O)C(CF)N1", "product": "O=C1[N]C(CF)C(=O)N1 + [H]", "bond_dissociation_enthalpy_kj_per_mol": 453}
{"substituent": "isopropenyl", "molecule": "C=C(C)C1NC(=O)NC1=O", "product": "C=C(C)C1[N]C(=O)NC1=O + [H]", "bond_dissociation_enthalpy_kj_per_mol": 453}
{"substituent": "dimethylamino", "molecule": "CN(C)C1NC(=O)NC1=O", "product": "CN(C)C1[N]C(=O)NC1=O + [H]", "bond_dissociation_enthalpy_kj_per_mol": 458}
{"substituent": "bromo", "molecule": "O=C1NC(=O)C(Br)N1", "product": "O=C1[N]C(Br)C(=O)N1 + [H]", "bond_dissociation_enthalpy_kj_per_mol": 458}
{"substituent": "cyano", "molecule": "N#CC1NC(=O)NC1=O", "product": "N#CC1[N]C(=O)NC1=O + [H]", "bond_dissociation_enthalpy_kj_per_mol": 458}
{"substituent": "acetamido", "molecule": "CC(=O)NC1NC(=O)NC1=O", "product": "CC(=O)NC1[N]C(=O)NC1=O + [H]", "bond_dissociation_enthalpy_kj_per_mol": 461}

{"substituent": "formyl", "molecule": "CC(=O)COC(=O)NCC=O", "product": "CC(=O)COC(=O)N[CH]C=O + [H]", "bond_dissociation_enthalpy_kj_per_mol": 334}
{"substituent": "ethynyl", "molecule": "C#CCNC(=O)OCC(C)=O", "product": "C#C[CH]NC(=O)OCC(C)=O + [H]", "bond_dissociation_enthalpy_kj_per_mol": 345}
{"substituent": "carboxy", "molecule": "CC(=O)COC(=O)NCC(=O)O", "product": "CC(=O)COC(=O)N[CH]C(=O)O + [H]", "bond_dissociation_enthalpy_kj_per_mol": 351}
{"substituent": "methoxycarbonyl", "molecule": "COC(=O)CNC(=O)OCC(C)=O", "product": "COC(=O)[CH]NC(=O)OCC(C)=O + [H]", "bond_dissociation_enthalpy_kj_per_mol": 354}
{"substituent": "carbamoyl", "molecule": "CC(=O)COC(=O)NCC(N)=O", "product": "CC(=O)COC(=O)N[CH]C(N)=O + [H]", "bond_dissociation_enthalpy_kj_per_mol": 364}
{"substituent": "nitro", "molecule": "CC(=O)COC(=O)NC[N+](=O)[O-]", "product": "CC(=O)COC(=O)N[CH][N+](=O)[O-] + [H]", "bond_dissociation_enthalpy_kj_per_mol": 372}
{"substituent": "cyclopropyl", "molecule": "CC(=O)COC(=O)NCC1CC1", "product": "CC(=O)COC(=O)N[CH]C1CC1 + [H]", "bond_dissociation_enthalpy_kj_per_mol": 391}
{"substituent": "methylthio", "molecule": "CSCNC(=O)OCC(C)=O", "product": "CS[CH]NC(=O)OCC(C)=O + [H]", "bond_dissociation_enthalpy_kj_per_mol": 392}
{"substituent": "H", "molecule": "CNC(=O)OCC(C)=O", "product": "[CH2]NC(=O)OCC(C)=O + [H]", "bond_dissociation_enthalpy_kj_per_mol": 395}
{"substituent": "ethyl", "molecule": "CCCNC(=O)OCC(C)=O", "product": "CC[CH]NC(=O)OCC(C)=O + [H]", "bond_dissociation_enthalpy_kj_per_mol": 397}
{"substituent": "bromo", "molecule": "CC(=O)COC(=O)NCBr", "product": "CC(=O)COC(=O)N[CH]Br + [H]", "bond_dissociation_enthalpy_kj_per_mol": 409}
{"substituent": "fluoro", "molecule": "CC(=O)COC(=O)NCF", "product": "CC(=O)COC(=O)N[CH]F + [H]", "bond_dissociation_enthalpy_kj_per_mol": 418}

Hydrogenation of the C=O bond with [H][H]

{"substituent": "oxiranyl", "molecule": "O=C(C[SiH3])CC1CO1", "product": "OC(C[SiH3])CC1CO1", "reaction_enthalpy_kj_per_mol": -60}
{"substituent": "4-nitrophenyl", "molecule": "O=C(C[SiH3])Cc1ccc([N+](=O)[O-])cc1", "product": "O=[N+]([O-])c1ccc(CC(O)C[SiH3])cc1", "reaction_enthalpy_kj_per_mol": -58}
{"substituent": "4-fluorophenyl", "molecule": "O=C(C[SiH3])Cc1ccc(F)cc1", "product": "OC(C[SiH3])Cc1ccc(F)cc1", "reaction_enthalpy_kj_per_mol": -57}
{"substituent": "phenyl", "molecule": "O=C(C[SiH3])Cc1ccccc1", "product": "OC(C[SiH3])Cc1ccccc1", "reaction_enthalpy_kj_per_mol": -57}
{"substituent": "4-methylphenyl", "molecule": "Cc1ccc(CC(=O)C[SiH3])cc1", "product": "Cc1ccc(CC(O)C[SiH3])cc1", "reaction_enthalpy_kj_per_mol": -57}
{"substituent": "acetamido", "molecule": "CC(=O)NCC(=O)C[SiH3]", "product": "CC(=O)NCC(O)C[SiH3]", "reaction_enthalpy_kj_per_mol": -56}
{"substituent": "hydroxy", "molecule": "O=C(CO)C[SiH3]", "product": "OCC(O)C[SiH3]", "reaction_enthalpy_kj_per_mol": -51}
{"substituent": "H", "molecule": "CC(=O)C[SiH3]", "product": "CC(O)C[SiH3]", "reaction_enthalpy_kj_per_mol": -50}